## Calculated conformers (isolated molecules, atoms numbered as in the SMILES, hydrogens last, ±0.1 kcal/mol)

### CC(=O)NC(=S)NC(F)F

conformer: shape, energy above the lowest (kcal/mol)
- 1: C1-C2-N4-C5 177°; C2-N4-C5-S6 -178°; N4-C5-N7-C8 180°; C5-N7-C8-F9 97°; hydrogen bond N7-H···O3 1.84 Å, 0.00
- 2: C1-C2-N4-C5 -177°; C2-N4-C5-S6 179°; N4-C5-N7-C8 179°; C5-N7-C8-F9 -60°; hydrogen bond N7-H···O3 1.81 Å, 4.51

### CC(=O)NC(=S)NC1CC1

- 1: C1-C2-N4-C5 -178°; C2-N4-C5-S6 179°; N4-C5-N7-C8 179°; C5-N7-C8-C9 155°; hydrogen bond N7-H···O3 1.85 Å, 0.00
- 2: C1-C2-N4-C5 179°; C2-N4-C5-S6 180°; N4-C5-N7-C8 179°; C5-N7-C8-C9 38°; hydrogen bond N7-H···O3 1.80 Å, 3.83
- 3: C1-C2-N4-C5 4°; C2-N4-C5-S6 0°; N4-C5-N7-C8 9°; C5-N7-C8-C9 -146°, 7.08